Calculated forces (eV/Å, ±0.009) and positions (Å), distorted molecules. Atoms in the order of the SMILES, hydrogens last

COC/C=N\CCl

Energy above the relaxed shape: 0.89 eV

Forces:
C1 -1.89 0.71 1.82
O2 0.12 1.96 -1.46
C3 -3.86 -0.47 2.75
C4 0.70 2.46 -1.75
N5 -0.47 -1.94 1.05
C6 -1.49 -5.83 2.46
Cl7 0.09 0.30 -0.16
H8 1.87 -0.49 0.28
H9 0.37 -1.27 -1.26
H10 0.46 -0.21 -0.55
H11 2.29 0.37 0.35
H12 0.08 -0.46 -1.35
H13 1.36 0.08 -0.30
H14 0.74 4.01 -1.19
H15 -0.38 0.77 -0.68

Positions:
C1 -0.21 -2.38 1.09
O2 -0.87 -1.16 0.97
C3 -0.17 -0.32 -0.06
C4 -0.96 0.97 -0.01
N5 -0.54 2.15 -0.47
C6 0.86 2.32 -0.94
Cl7 1.20 1.25 -2.35
H8 0.75 -2.14 1.43
H9 -0.27 -2.87 0.16
H10 -0.77 -2.90 1.89
H11 0.80 -0.23 0.26
H12 -0.27 -0.82 -0.98
H13 -2.03 0.91 0.34
H14 1.00 3.26 -1.21
H15 1.54 1.93 -0.14

Bond to hydrogen, length, relaxed length, force on H away from its neighbour:
C1–H8 1.05 1.09 1.69
C1–H9 1.05 1.09 1.68
C1–H10 1.11 1.08 -0.53
C3–H11 1.03 1.09 2.31
C3–H12 1.05 1.10 1.39
C4–H13 1.13 1.09 -1.39
C6–H14 0.99 1.09 4.25
C6–H15 1.12 1.09 -0.98

CC(C)(C)CCO[N+](=O)[O-]

Energy above the relaxed shape: 1.63 eV

Forces:
C1 -1.39 -1.98 -0.58
C2 -4.01 -0.09 -2.28
C3 -1.28 -0.77 -0.05
C4 1.10 -0.03 4.50
C5 3.73 -0.34 6.95
C6 0.85 1.27 -5.17
O7 -2.35 0.17 -0.59
N8 -0.65 2.07 1.20
O9 2.28 -0.91 0.82
O10 -0.16 -1.75 -0.99
H11 0.33 -0.40 0.05
H12 1.64 1.47 -0.81
H13 -0.67 1.17 0.25
H14 -0.13 -0.34 -0.43
H15 0.81 0.68 0.01
H16 0.72 -0.04 0.18
H17 0.06 0.16 -0.72
H18 -0.74 0.17 -0.62
H19 0.16 0.16 -2.60
H20 -0.16 -0.62 -0.45
H21 0.24 -0.15 -1.75
H22 0.29 0.24 0.58
H23 -0.66 -0.14 2.50

Positions:
C1 -0.56 0.27 -1.80
C2 -0.80 0.54 -0.34
C3 -1.42 1.95 -0.19
C4 -1.85 -0.50 0.11
C5 0.41 0.52 0.35
C6 1.18 -0.84 0.53
O7 2.42 -0.59 1.22
N8 3.18 -1.75 1.32
O9 4.07 -1.52 2.06
O10 2.82 -2.72 0.76
H11 -1.49 0.45 -2.36
H12 0.14 0.91 -2.20
H13 -0.18 -0.79 -2.00
H14 -2.37 2.03 -0.71
H15 -0.81 2.70 -0.63
H16 -1.73 2.19 0.83
H17 -1.50 -1.54 0.13
H18 -2.79 -0.42 -0.37
H19 -2.04 -0.38 1.31
H20 1.11 1.34 0.11
H21 0.18 0.77 1.49
H22 0.58 -1.69 0.87
H23 1.50 -1.07 -0.61

Bond to hydrogen, length, relaxed length, force on H away from its neighbour:
C1–H11 1.10 1.09 -0.37
C1–H12 1.03 1.09 2.34
C1–H13 1.14 1.09 -1.35
C3–H14 1.09 1.09 0.29
C3–H15 1.06 1.09 0.94
C3–H16 1.09 1.09 -0.05
C4–H17 1.10 1.09 -0.15
C4–H18 1.06 1.09 0.95
C4–H19 1.22 1.10 -2.56
C5–H20 1.10 1.09 -0.46
C5–H21 1.19 1.09 -1.76
C6–H22 1.09 1.09 -0.17
C6–H23 1.21 1.09 -2.51

C=CO[C@@H](C)/C=C\C(=O)O

Energy above the relaxed shape: 3.86 eV

Forces:
C1 6.54 -6.25 -3.57
C2 1.65 -0.80 6.27
O3 -1.92 0.90 -3.14
C4 0.95 -1.75 1.45
C5 -4.15 -4.66 -3.21
C6 3.84 1.40 3.69
C7 -4.29 2.20 -1.18
C8 -2.89 -0.90 -0.55
O9 1.61 0.73 1.60
O10 11.73 -6.29 -11.10
H11 -6.29 6.15 0.90
H12 0.00 -0.07 -0.14
H13 -1.04 0.45 -0.88
H14 0.45 0.77 -0.94
H15 -2.17 2.22 0.50
H16 2.61 0.92 4.23
H17 2.41 0.99 -2.51
H18 2.07 -0.84 -1.86
H19 0.04 -0.88 0.54
H20 -11.15 5.69 9.87

Positions:
C1 1.59 -0.69 2.47
C2 2.07 -1.11 1.21
O3 1.66 -0.90 0.02
C4 0.40 -0.06 -0.11
C5 0.90 1.43 0.04
C6 -0.20 -0.50 -1.47
C7 -1.41 -0.50 -1.84
C8 -2.40 0.16 -0.95
O9 -2.29 0.72 0.09
O10 -3.66 0.07 -1.45
H11 0.97 -0.01 2.52
H12 2.14 -1.00 3.34
H13 2.99 -1.75 1.32
H14 -0.23 -0.44 0.75
H15 -0.02 1.86 -0.08
H16 1.39 1.55 0.87
H17 1.35 1.55 -0.86
H18 0.53 -0.62 -2.17
H19 -1.69 -0.44 -2.90
H20 -4.25 0.34 -0.98

Bond to hydrogen, length, relaxed length, force on H away from its neighbour:
C1–H11 0.92 1.07 8.82
C1–H12 1.07 1.08 -0.09
C2–H13 1.13 1.08 -1.19
C4–H14 1.13 1.08 -1.22
C5–H15 1.02 1.08 2.83
C5–H16 0.97 1.09 5.05
C5–H17 1.01 1.09 3.42
C6–H18 1.02 1.09 2.86
C7–H19 1.10 1.08 -0.58
O10–H20 0.80 0.97 15.92

C=NCCC

Energy above the relaxed shape: 3.94 eV

Forces:
C1 -2.00 1.18 -3.84
N2 0.42 -2.58 2.59
C3 10.94 -1.78 -3.09
C4 7.97 5.11 6.06
C5 -9.46 -9.43 -6.18
H6 -0.45 -0.53 0.22
H7 0.38 0.61 0.41
H8 -7.65 1.48 2.33
H9 -1.87 1.43 -0.28
H10 -4.08 -5.89 -2.52
H11 -0.74 1.07 -0.78
H12 0.25 0.93 0.79
H13 6.11 7.98 1.24
H14 0.18 0.42 3.03

Positions:
C1 0.67 0.88 1.96
N2 -0.15 1.22 0.94
C3 -1.07 0.03 0.49
C4 -0.87 -0.18 -1.11
C5 0.80 -0.49 -1.21
H6 0.88 -0.11 2.30
H7 1.32 1.65 2.29
H8 -1.95 0.25 0.70
H9 -0.53 -0.92 0.92
H10 -1.39 -0.92 -1.35
H11 -0.97 0.72 -1.64
H12 1.07 -1.52 -0.93
H13 1.34 0.24 -1.22
H14 0.81 -0.70 -2.49

Bond to hydrogen, length, relaxed length, force on H away from its neighbour:
C1–H6 1.07 1.10 0.47
C1–H7 1.06 1.09 0.80
C3–H8 0.93 1.09 8.11
C3–H9 1.17 1.10 -2.12
C4–H10 0.94 1.09 7.57
C4–H11 1.05 1.09 1.38
C5–H12 1.10 1.09 -0.61
C5–H13 0.91 1.09 10.03
C5–H14 1.30 1.08 -3.06

CP(C)[C@@H]1[C@@H]2CCC[C@@H]21

Energy above the relaxed shape: 4.93 eV

Forces:
C1 -4.40 -10.53 3.42
P2 1.18 1.55 3.44
C3 -2.01 -3.24 -6.48
C4 2.07 0.89 -3.99
C5 3.90 8.24 -0.52
C6 -1.83 -8.08 -5.52
C7 -1.74 1.09 4.31
C8 1.27 0.09 4.27
C9 -2.00 -0.45 -2.97
H10 0.67 1.60 -2.42
H11 2.62 2.37 0.83
H12 0.55 5.81 -1.68
H13 0.86 -0.03 0.44
H14 0.55 -0.80 5.97
H15 -0.28 2.79 -0.66
H16 -0.81 0.05 0.69
H17 -0.08 -0.44 -0.16
H18 -3.43 -0.54 3.02
H19 1.35 1.11 2.78
H20 0.24 -0.76 -0.50
H21 1.14 0.11 -3.29
H22 -0.36 -0.19 -1.32
H23 0.92 -0.51 -1.91
H24 -0.39 -0.11 2.23

Positions:
C1 -1.18 1.64 1.97
P2 0.01 0.34 1.37
C3 1.65 1.35 1.98
C4 -0.05 0.78 -0.27
C5 -0.78 0.04 -1.40
C6 -1.20 -1.19 -1.15
C7 -0.05 -2.14 -0.83
C8 1.16 -1.37 -1.32
C9 0.81 0.10 -1.36
H10 -1.37 1.35 3.12
H11 -2.25 1.03 1.55
H12 -1.07 2.53 1.64
H13 2.36 0.81 1.37
H14 1.63 1.19 2.92
H15 1.57 2.31 1.65
H16 0.15 1.82 -0.56
H17 -1.29 0.76 -2.03
H18 -1.97 -1.26 -0.53
H19 -1.74 -1.63 -2.26
H20 -0.23 -3.12 -1.19
H21 -0.18 -2.23 0.43
H22 1.97 -1.51 -0.54
H23 1.43 -1.73 -2.25
H24 1.23 0.61 -2.30

Bond to hydrogen, length, relaxed length, force on H away from its neighbour:
C1–H10 1.20 1.09 -2.81
C1–H11 1.30 1.09 -3.53
C1–H12 0.96 1.09 6.05
C3–H13 1.08 1.09 0.33
C3–H14 0.95 1.09 6.01
C3–H15 1.02 1.09 2.87
C4–H16 1.10 1.09 -0.28
C5–H17 1.08 1.08 -0.16
C6–H18 0.99 1.10 4.59
C6–H19 1.31 1.09 -3.28
C7–H20 1.06 1.09 0.83
C7–H21 1.27 1.09 -3.39
C8–H22 1.13 1.09 -1.14
C8–H23 1.03 1.10 2.14
C9–H24 1.15 1.08 -2.02

O=C(COc1ccccc1)[C@@H](O)c1ccco1

Energy above the relaxed shape: 5.57 eV

Forces:
O1 -2.53 2.65 16.39
C2 1.71 -0.43 -18.20
C3 -0.81 -2.22 -0.66
O4 -2.28 -1.31 0.21
C5 2.22 -1.13 -4.73
C6 3.73 2.89 3.77
C7 2.44 0.38 1.54
C8 -4.60 0.89 4.78
C9 3.07 0.54 1.34
C10 -5.64 -1.50 1.98
C11 0.47 -1.62 2.36
O12 -1.23 0.66 3.40
C13 -1.26 -0.34 0.56
C14 2.26 -1.74 -5.37
C15 1.22 7.65 14.37
C16 0.59 -2.38 -5.03
O17 0.19 -0.38 -1.58
H18 0.84 0.67 0.65
H19 -0.24 0.54 0.45
H20 0.50 0.20 -1.29
H21 -1.85 -1.20 -2.92
H22 1.31 0.34 -0.26
H23 1.44 0.01 -3.93
H24 0.10 0.06 -0.03
H25 1.17 1.40 -1.44
H26 1.31 -1.19 -2.88
H27 -1.89 0.57 2.90
H28 -2.46 -4.55 -7.30
H29 0.22 0.56 0.94

Positions:
O1 -1.00 0.15 2.72
C2 -0.81 -0.08 1.70
C3 -1.42 0.89 0.53
O4 -0.66 0.92 -0.68
C5 0.43 1.62 -0.63
C6 0.92 2.17 0.45
C7 2.24 2.82 0.31
C8 3.03 2.83 -0.92
C9 2.30 2.36 -2.00
C10 1.24 1.62 -1.89
C11 -0.04 -1.21 1.08
O12 0.60 -1.91 2.14
C13 -0.88 -2.09 0.30
C14 -0.81 -2.63 -0.92
C15 -1.92 -3.52 -1.26
C16 -2.66 -3.31 0.07
O17 -2.05 -2.52 0.95
H18 -2.38 0.40 0.19
H19 -1.58 1.88 0.89
H20 0.46 2.12 1.48
H21 2.80 3.27 1.34
H22 3.82 3.51 -0.97
H23 2.88 2.37 -2.81
H24 0.77 1.11 -2.72
H25 0.76 -0.95 0.48
H26 0.18 -1.55 3.04
H27 0.04 -2.59 -1.79
H28 -2.18 -3.98 -2.01
H29 -3.61 -3.82 0.23

Bond to hydrogen, length, relaxed length, force on H away from its neighbour:
C3–H18 1.13 1.09 -1.20
C3–H19 1.07 1.09 0.69
C6–H20 1.13 1.08 -1.39
C7–H21 1.26 1.08 -3.65
C8–H22 1.04 1.09 1.23
C9–H23 1.00 1.08 4.03
C10–H24 1.08 1.08 -0.05
C11–H25 1.03 1.10 2.09
O12–H26 1.06 0.96 -3.38
C14–H27 1.22 1.08 -3.37
C15–H28 0.92 1.08 8.95
C16–H29 1.09 1.07 -0.32